Bonds broken and formed (computed, isolated molecules, 298.15 K, bond dissociation enthalpies in kcal/mol, machine-learned potential, ±0.5 kcal/mol)

CCCC=CC(=O)OO + [H][H] → CC + CC=CC(=O)OO: ΔH -10.1 kcal/mol
  broken: C-C in CCCC=CC(=O)OO 73.0, H-H in [H][H] 104.1
  formed: C-H in CC 101.0, C-H in CC=CC(=O)OO 86.2

CCCC=CC=O + Cl → CC(Cl)CC=CC=O + [H][H]: ΔH 12.8 kcal/mol
  broken: C-H in CCCC=CC=O 99.4, Cl-H in Cl 103.0
  formed: C-Cl in CC(Cl)CC=CC=O 85.5, H-H in [H][H] 104.1